# Calculated reaction enthalpies from bond strengths (isolated molecules, 298.15 K, bond dissociation enthalpies in kJ/mol, ±2 kJ/mol)

CN(C)CN(C)C(=O)CS(C)(=O)=O + S → CN(C)CS + CNC(=O)CS(C)(=O)=O; broken C-N in CN(C)CN(C)C(=O)CS(C)(=O)=O 361.8, S-H in S 380.5; formed C-S in CN(C)CS 287.0, N-H in CNC(=O)CS(C)(=O)=O 455.7; ΔH 742.3 - 742.7 = -0.4 kJ/mol

CN(C)CN(C)C(=O)Cc1ccccc1 + OO → Oc1ccccc1 + CN(C)CN(C)C(=O)CO; broken C-C in CN(C)CN(C)C(=O)Cc1ccccc1 418.6, O-O in OO 209.5; formed C-O in Oc1ccccc1 465.9, C-O in CN(C)CN(C)C(=O)CO 391.0; ΔH 628.1 - 856.9 = -228.8 kJ/mol

CN(CBr)C(=O)CC#N + OO → N#CCO + CN(CBr)C(=O)O; broken C-C in CN(CBr)C(=O)CC#N 324.7, O-O in OO 209.5; formed C-O in N#CCO 348.4, C-O in CN(CBr)C(=O)O 455.2; ΔH 534.2 - 803.6 = -269.4 kJ/mol

CN(CBr)C(=O)CC(=O)O + O → O=C(O)CC(=O)O + CNCBr; broken C-N in CN(CBr)C(=O)CC(=O)O 394.2, O-H in O 496.4; formed C-O in O=C(O)CC(=O)O 458.5, N-H in CNCBr 417.5; ΔH 890.6 - 876.0 = 14.6 kJ/mol

CN(CBr)C(=O)CC(F)(F)F + C → CC(=O)N(C)CBr + CC(F)(F)F; broken C-C in CN(CBr)C(=O)CC(F)(F)F 360.7, C-H in C 438.0; formed C-C in CC(=O)N(C)CBr 369.1, C-H in CC(F)(F)F 444.0; ΔH 798.7 - 813.1 = -14.4 kJ/mol

CN(CBr)C(=O)CCO + C → CC + O=C(CCO)NCBr; broken C-N in CN(CBr)C(=O)CCO 387.6, C-H in C 438.0; formed C-C in CC 376.5, N-H in O=C(CCO)NCBr 456.1; ΔH 825.6 - 832.6 = -7.0 kJ/mol

CN(CBr)C(=O)CCc1ccccc1 + O → OCCc1ccccc1 + CN(C=O)CBr; broken C-C in CN(CBr)C(=O)CCc1ccccc1 372.0, O-H in O 496.4; formed C-O in OCCc1ccccc1 400.5, C-H in CN(C=O)CBr 397.7; ΔH 868.4 - 798.2 = 70.2 kJ/mol